Bonds broken and formed, computed (isolated molecules, 298.15 K, bond dissociation enthalpies in kJ/mol, machine-learned potential, ±1.9 kJ/mol)

OCCOCS + chloromethane (CCl) → methane (C) + OC(Cl)COCS
Broken: H-C in OCCOCS 399, C-Cl in chloromethane (CCl) 350
Formed: H-C in methane (C) 438, C-Cl in OC(Cl)COCS 346
ΔH = 749 - 784 = -35 kJ/mol